**Computed electron affinities of radicals (gas phase, 298.15 K, from a machine-learned potential, ±0.5 kcal/mol)**

radical,anion,electron affinity (kcal/mol)
CS(=O)(=O)[C]1CC(N)CO1,CS(=O)(=O)[C-]1CC(N)CO1,37.1
CS(=O)(=O)C1CC([NH])CO1,CS(=O)(=O)C1CC([NH-])CO1,38.8
CS(=O)(=O)[C]1CC([N+](=O)[O-])CO1,CS(=O)(=O)[C-]1CC([N+](=O)[O-])CO1,49.5
[CH2]S(=O)(=O)C1CC(N)CO1,[CH2-]S(=O)(=O)C1CC(N)CO1,55.8
[CH2]S(=O)(=O)C1CC([N+](=O)[O-])CO1,[CH2-]S(=O)(=O)C1CC([N+](=O)[O-])CO1,62.6